Enthalpies of isomers (computed, gas phase, 298.15 K)

C5H11NO (±0.3 kcal/mol)

| isomer | ΔH relative to the lowest isomer listed (kcal/mol) |
| --- | --- |
| ON1CCCCC1 | 0.0 |
| CO/C=C/N(C)C | 5.1 |

C11H10F2S (±0.6 kcal/mol)

| isomer | ΔH relative to the lowest isomer listed (kcal/mol) |
| --- | --- |
| FC(F)/C=C/C=C/C=C/c1cccs1 | 0.0 |
| C=C[C@H](F)S/C=C/c1ccc(F)cc1 | 1.7 |

C10H14N2O4S (±0.3 kcal/mol)

| isomer | ΔH relative to the lowest isomer listed (kcal/mol) |
| --- | --- |
| COC(=O)[C@H]1Oc2nnsc2[C@@H]1OCC(C)C | 0.0 |
| COC(=O)[C@H]1Oc2nnsc2[C@H]1OCC(C)C | 0.5 |

C6H11NO3Si (±0.5 kcal/mol)

| isomer | ΔH relative to the lowest isomer listed (kcal/mol) |
| --- | --- |
| CC(=O)N/C=C\C(=O)OC[SiH3] | 0.0 |
| CC(=O)NCOC(=O)/C=C\[SiH3] | 2.2 |
| C=C[C@H](OC/C=C/[SiH3])[N+](=O)[O-] | 108.1 |

C7H11BrO (±0.19 kcal/mol)

| isomer | ΔH relative to the lowest isomer listed (kcal/mol) |
| --- | --- |
| Br[C@H]1CC[C@H]([C@H]2CO2)C1 | 0.0 |
| Br[C@H]1CC[C@H]([C@@H]2CO2)C1 | 0.1 |
| Br[C@H]1CC[C@@H]([C@@H]2CO2)C1 | 0.3 |
| Br[C@H]1CC[C@@H]([C@H]2CO2)C1 | 0.5 |

C9H12O2 (±0.2 kcal/mol)

| isomer | ΔH relative to the lowest isomer listed (kcal/mol) |
| --- | --- |
| CC#C/C(O)=C/C(=O)CCC | 0.0 |
| CC#C/C(O)=C\C(=O)CCC | 9.5 |